Isomers of C15H22O3, computed (isolated molecules, 298.15 K, ±0.012 eV)

isomer	enthalpy above the lowest of these (eV)
C=C[C@H]1CCC[C@H]2[C@@H]1CC[C@@H]2C(=O)CC(=O)OC	0.000
C=C[C@H]1CCC[C@H]2[C@H]1CC[C@@H]2C(=O)CC(=O)OC	0.028
C=C[C@H]1CCC[C@H]2[C@H]1CC[C@H]2C(=O)CC(=O)OC	0.048
C=C[C@H]1CCC[C@H]2[C@@H]1CC[C@H]2C(=O)CC(=O)OC	0.049